Conformers, computed (gas phase, atoms numbered as in the SMILES, hydrogens last, ±0.004 eV)

O=C(OCC(F)F)[C@@H]1CCC[C@H](C(F)F)C1

conformer: shape | ΔE (eV)
1: O1-C2-O3-C4 0°; C2-O3-C4-C5 78°; O3-C4-C5-F6 177°; O1-C2-C8-C9 15°; C11-C12-C13-F14 -59°; C2 on C8 equatorial; C13 on C12 equatorial | 0.000
2: O1-C2-O3-C4 -3°; C2-O3-C4-C5 80°; O3-C4-C5-F6 179°; O1-C2-C8-C9 101°; C11-C12-C13-F14 -59°; C2 on C8 equatorial; C13 on C12 equatorial | 0.001
3: O1-C2-O3-C4 3°; C2-O3-C4-C5 -80°; O3-C4-C5-F6 -179°; O1-C2-C8-C9 26°; C11-C12-C13-F14 -65°; C2 on C8 equatorial; C13 on C12 equatorial | 0.002
4: O1-C2-O3-C4 -2°; C2-O3-C4-C5 -178°; O3-C4-C5-F6 68°; O1-C2-C8-C9 101°; C11-C12-C13-F14 177°; C2 on C8 equatorial; C13 on C12 equatorial | 0.004
5: O1-C2-O3-C4 -1°; C2-O3-C4-C5 78°; O3-C4-C5-F6 177°; O1-C2-C8-C9 -118°; C11-C12-C13-F14 178°; C2 on C8 equatorial; C13 on C12 equatorial | 0.017

C[Si](C)(C)c1ccc(C=O)s1

1: C1-Si2-C5-C6 0°; C7-C8-C9-O10 180° | 0.000
2: C1-Si2-C5-C6 95°; C7-C8-C9-O10 -1° | 0.044

CC(C)(C)C[C@@H](O)Cc1ccccc1

1: C1-C2-C5-C6 -68°; C2-C5-C6-O7 70°; C5-C6-O7-H27 174°; C5-C6-C8-C9 -178°; C6-C8-C9-C10 97° | 0.000
2: C1-C2-C5-C6 -171°; C2-C5-C6-O7 90°; C5-C6-O7-H27 -53°; C5-C6-C8-C9 70°; C6-C8-C9-C10 73° | 0.045
3: C1-C2-C5-C6 -67°; C2-C5-C6-O7 139°; C5-C6-O7-H27 177°; C5-C6-C8-C9 179°; C6-C8-C9-C10 99° | 0.045
4: C1-C2-C5-C6 65°; C2-C5-C6-O7 82°; C5-C6-O7-H27 180°; C5-C6-C8-C9 70°; C6-C8-C9-C10 -106° | 0.057
5: C1-C2-C5-C6 -64°; C2-C5-C6-O7 71°; C5-C6-O7-H27 52°; C5-C6-C8-C9 68°; C6-C8-C9-C10 71° | 0.064

O=C(/C=C\Cl)OCc1ccc(Cl)cc1

1: O1-C2-C3-C4 -1°; O1-C2-O6-C7 2°; C2-O6-C7-C8 83°; O6-C7-C8-C9 80° | 0.000
2: O1-C2-C3-C4 3°; O1-C2-O6-C7 1°; C2-O6-C7-C8 86°; O6-C7-C8-C9 86° | 0.000
3: O1-C2-C3-C4 -1°; O1-C2-O6-C7 0°; C2-O6-C7-C8 -179°; O6-C7-C8-C9 -88° | 0.034
4: O1-C2-C3-C4 4°; O1-C2-O6-C7 -1°; C2-O6-C7-C8 -176°; O6-C7-C8-C9 65° | 0.037

NC(=O)CC(=O)OO[N+](=O)[O-]

1: H12-N1-C2-O3 174°; N1-C2-C4-C5 33°; C2-C4-C5-O6 -43°; C4-C5-O7-O8 -179°; C5-O7-O8-N9 -81°; hydrogen bond N1-H···O6 2.08 Å | 0.000
2: H12-N1-C2-O3 -5°; N1-C2-C4-C5 -32°; C2-C4-C5-O6 42°; C4-C5-O7-O8 -175°; C5-O7-O8-N9 -82°; hydrogen bond N1-H···O6 2.07 Å | 0.002
3: H12-N1-C2-O3 175°; N1-C2-C4-C5 27°; C2-C4-C5-O6 -33°; C4-C5-O7-O8 174°; C5-O7-O8-N9 82°; hydrogen bond N1-H···O6 2.04 Å | 0.004
4: H12-N1-C2-O3 -173°; N1-C2-C4-C5 -157°; C2-C4-C5-O6 85°; C4-C5-O7-O8 175°; C5-O7-O8-N9 82° | 0.126

CC(=O)CC(=O)/C=C\C=O

1: C1-C2-C4-C5 89°; C2-C4-C5-O6 -99°; C4-C5-C7-C8 158°; C7-C8-C9-O10 177° | 0.000
2: C1-C2-C4-C5 61°; C2-C4-C5-O6 15°; C4-C5-C7-C8 81°; C7-C8-C9-O10 1° | 0.087